# Reaction enthalpies from bond strengths (computed, isolated molecules, 298.15 K, bond dissociation enthalpies in kJ/mol, ±2 kJ/mol)

OCCC=CF + OO -> O + OCC(O)C=CF
Broken: H-C in OCCC=CF 367.3, O-O in OO 209.5
Formed: H-O in O 496.4, C-O in OCC(O)C=CF 352.4
ΔH = 576.8 - 848.8 = -272.0 kJ/mol

SCC=CCCl + S -> SC=CCS + CCl
Broken: C-C in SCC=CCCl 417.6, S-H in S 380.5
Formed: C-S in SC=CCS 363.2, C-H in CCl 414.8
ΔH = 798.1 - 778.0 = 20.1 kJ/mol

[N-]=[N+]=CC=CCC(N)=O + ClCl -> [N-]=[N+]=CC=CCCl + NC(=O)Cl
Broken: C-C in [N-]=[N+]=CC=CCC(N)=O 276.4, Cl-Cl in ClCl 242.0
Formed: C-Cl in [N-]=[N+]=CC=CCCl 263.7, C-Cl in NC(=O)Cl 353.2
ΔH = 518.4 - 616.9 = -98.5 kJ/mol

[N-]=[N+]=CC=CCO + CCl -> COCC=CC=[N+]=[N-] + Cl
Broken: O-H in [N-]=[N+]=CC=CCO 441.0, C-Cl in CCl 349.7
Formed: O-C in COCC=CC=[N+]=[N-] 348.6, H-Cl in Cl 431.1
ΔH = 790.7 - 779.7 = 11.0 kJ/mol

[SiH3]CC=CCCl + O -> OCC=CC[SiH3] + Cl
Broken: C-Cl in [SiH3]CC=CCCl 288.9, O-H in O 496.4
Formed: C-O in OCC=CC[SiH3] 329.2, Cl-H in Cl 431.1
ΔH = 785.3 - 760.3 = 25.0 kJ/mol

C#CC(C=O)C=CO + O -> O=CO + C#CCC=CO
Broken: C-C in C#CC(C=O)C=CO 251.7, O-H in O 496.4
Formed: C-O in O=CO 456.8, C-H in C#CCC=CO 325.2
ΔH = 748.1 - 782.0 = -33.9 kJ/mol

C#CCC(C=C)C=O + ClCl -> Cl + C#CC(Cl)C(C=C)C=O
Broken: H-C in C#CCC(C=C)C=O 375.7, Cl-Cl in ClCl 242.0
Formed: H-Cl in Cl 431.1, C-Cl in C#CC(Cl)C(C=C)C=O 291.6
ΔH = 617.7 - 722.7 = -105.0 kJ/mol